Computed positions (Å) and forces (eV/Å, ±0.009), distorted molecules. Atoms in the order of the SMILES, hydrogens last

# CC(C)(C)[C@H]1C[C@@H]1O

Energy above the relaxed shape: 0.621 eV

atom x y z Fx Fy Fz
C1 1.950 -0.526 -0.349 0.041 -0.011 -0.060
C2 0.490 -0.134 -0.566 0.154 -0.017 0.094
C3 0.428 1.336 -0.977 0.018 -0.022 0.023
C4 -0.114 -0.990 -1.679 0.020 -0.001 0.011
C5 -0.274 -0.422 0.715 -0.899 1.304 -0.189
C6 -0.347 0.531 1.888 -0.736 0.345 -1.251
C7 -1.613 0.309 0.992 3.940 -7.434 6.042
O8 -2.543 -0.638 1.599 0.346 1.242 -0.904
H9 2.033 -1.580 -0.083 -0.001 -0.003 0.001
H10 2.393 0.063 0.455 0.003 0.014 0.010
H11 2.533 -0.359 -1.257 0.009 -0.011 0.010
H12 -0.595 1.662 -1.163 -0.006 0.006 -0.012
H13 0.991 1.477 -1.901 -0.002 0.008 -0.001
H14 0.868 1.986 -0.221 -0.005 -0.006 -0.008
H15 0.428 -0.845 -2.615 -0.002 0.000 0.009
H16 -1.160 -0.727 -1.842 0.003 -0.007 0.001
H17 -0.068 -2.048 -1.419 -0.007 0.012 -0.008
H18 -0.235 -1.464 1.010 -0.355 0.034 -0.062
H19 -0.296 0.095 2.874 -0.341 0.049 -0.026
H20 0.085 1.516 1.791 0.240 -0.040 0.031
H21 -1.951 0.995 0.423 -2.352 4.540 -3.768
H22 -3.048 -0.143 2.246 -0.066 -0.005 0.055

# C[Si](C)(C)CC#Cc1ccc(Cl)cc1

Energy above the relaxed shape: 0.395 eV

atom x y z Fx Fy Fz
C1 2.906 1.389 -3.110 -0.009 -0.008 -0.002
Si2 1.498 0.749 -2.065 -0.011 0.005 0.006
C3 1.105 -1.020 -2.497 0.015 -0.009 -0.008
C4 -0.012 1.824 -2.269 0.007 -0.007 -0.008
C5 2.035 0.817 -0.249 -0.007 0.004 -0.009
C6 0.975 0.331 0.619 0.019 0.005 -0.005
C7 0.045 -0.087 1.273 -0.022 0.051 -0.016
C8 -1.038 -0.574 2.067 0.309 0.207 -0.258
C9 -2.205 0.182 2.218 -0.019 0.004 0.008
C10 -3.258 -0.285 2.992 -0.327 0.300 -0.003
C11 -3.144 -1.518 3.620 -1.631 1.877 -0.231
Cl12 -4.452 -2.104 4.591 0.243 -0.076 -0.083
C13 -2.004 -2.192 3.435 0.381 -6.141 3.204
C14 -0.949 -1.814 2.710 1.360 1.545 -1.527
H15 2.642 1.374 -4.169 0.001 0.004 0.005
H16 3.801 0.779 -2.983 0.010 -0.004 0.001
H17 3.160 2.416 -2.846 0.002 0.006 -0.003
H18 0.331 -1.414 -1.838 -0.006 0.000 0.003
H19 1.986 -1.657 -2.400 -0.006 0.006 0.002
H20 0.748 -1.101 -3.525 -0.002 -0.001 0.000
H21 0.208 2.865 -2.029 0.002 0.009 0.003
H22 -0.813 1.489 -1.611 -0.006 -0.006 0.007
H23 -0.381 1.789 -3.295 0.000 0.001 -0.002
H24 2.294 1.846 0.011 -0.003 -0.002 -0.001
H25 2.937 0.216 -0.116 0.009 -0.006 0.001
H26 -2.282 1.141 1.727 0.002 -0.004 0.000
H27 -4.159 0.298 3.112 0.003 0.056 -0.034
H28 -1.929 -3.245 3.981 -0.170 2.270 -1.170
H29 -0.050 -2.403 2.598 -0.145 -0.085 0.119

# N#C[C@](N)(CC1CCC1)c1cccs1

Energy above the relaxed shape: 0.599 eV

atom x y z Fx Fy Fz
N1 0.597 -0.790 3.312 1.695 -8.986 11.074
C2 0.472 -0.124 2.491 -1.711 9.001 -11.106
C3 0.267 0.834 1.375 0.034 -0.032 0.059
N4 0.220 2.216 1.846 0.005 -0.005 -0.019
C5 -1.089 0.519 0.714 0.014 0.029 -0.019
C6 -1.215 -0.871 0.114 0.019 -0.008 0.027
C7 -2.641 -1.138 -0.430 0.006 -0.030 -0.005
C8 -2.140 -0.782 -1.846 0.005 0.017 -0.014
C9 -0.696 -1.003 -1.344 -0.015 0.000 -0.007
C10 1.417 0.689 0.414 -0.024 -0.007 0.009
C11 2.262 -0.372 0.247 -0.007 0.020 0.010
C12 3.144 -0.196 -0.853 0.009 0.001 -0.022
C13 2.944 0.993 -1.493 0.009 -0.021 0.013
S14 1.700 1.914 -0.760 0.000 0.008 -0.001
H15 1.073 2.452 2.337 -0.008 0.001 -0.001
H16 -0.553 2.341 2.487 -0.001 0.002 0.003
H17 -1.858 0.651 1.481 -0.006 -0.002 0.004
H18 -1.250 1.288 -0.045 -0.006 -0.004 -0.001
H19 -0.841 -1.614 0.820 -0.007 0.003 -0.012
H20 -2.905 -2.191 -0.350 0.000 0.014 0.007
H21 -3.448 -0.538 -0.011 -0.011 0.007 0.006
H22 -2.486 -1.399 -2.671 -0.002 0.000 0.001
H23 -2.325 0.263 -2.089 -0.001 -0.011 -0.001
H24 0.067 -0.303 -1.677 0.006 0.004 0.005
H25 -0.353 -2.017 -1.544 0.000 -0.009 0.001
H26 2.248 -1.242 0.887 0.000 0.002 -0.003
H27 3.895 -0.914 -1.147 -0.003 0.005 -0.002
H28 3.482 1.392 -2.336 0.000 0.003 -0.003

# CC(=O)[C@H]1CC[C@@H]([Si](C)(C)C)C1=O

Energy above the relaxed shape: 1.993 eV

atom x y z Fx Fy Fz
C1 2.902 -0.885 1.866 -2.224 -3.415 -2.540
C2 2.390 -0.552 0.395 1.579 3.539 5.808
O3 2.492 -1.272 -0.490 -0.044 -3.275 -4.169
C4 1.992 0.946 0.276 1.515 -0.442 -0.018
C5 1.918 1.324 -1.180 -2.017 2.130 -1.009
C6 0.479 0.847 -1.650 -0.317 2.151 1.803
C7 -0.413 1.020 -0.304 2.009 0.487 -1.500
Si8 -1.753 -0.268 -0.185 -0.891 0.263 1.795
C9 -2.965 0.270 1.205 4.555 2.753 -1.745
C10 -0.957 -1.893 0.331 1.234 1.209 -3.299
C11 -2.724 -0.371 -1.753 4.314 3.778 -1.372
C12 0.654 1.048 0.837 -5.173 -0.073 2.066
O13 0.218 1.070 2.024 2.359 0.011 -2.692
H14 2.084 -0.657 2.516 0.065 0.908 0.866
H15 3.869 -0.477 2.027 0.494 0.417 0.424
H16 2.876 -2.042 1.853 0.717 1.739 0.178
H17 2.693 1.499 0.914 0.007 -0.113 -0.305
H18 1.965 2.459 -1.323 -0.031 -1.432 0.382
H19 2.641 0.907 -1.843 0.833 -0.468 -0.007
H20 0.510 -0.178 -1.865 0.182 -1.463 -0.624
H21 0.073 1.419 -2.517 0.395 -0.455 0.728
H22 -0.856 2.021 -0.327 -0.072 -0.044 0.136
H23 -3.384 1.218 0.930 -0.399 0.521 -0.148
H24 -3.663 -0.413 1.309 -3.377 -3.244 1.018
H25 -2.300 0.449 2.041 -0.283 -0.231 0.568
H26 -0.182 -2.148 -0.473 -0.910 0.131 1.062
H27 -1.668 -2.656 0.335 -1.079 -1.367 0.219
H28 -0.453 -1.800 1.239 0.683 0.066 1.593
H29 -3.076 0.621 -2.105 -0.134 -0.525 0.561
H30 -2.026 -0.651 -2.554 -0.231 -0.364 0.018
H31 -3.447 -1.027 -1.668 -3.762 -3.194 0.201

# S=C(CBr)OCc1cccs1

Energy above the relaxed shape: 1.889 eV

atom x y z Fx Fy Fz
S1 1.021 -0.818 2.308 0.481 -1.526 0.651
C2 0.444 0.591 1.909 0.667 4.484 -0.566
C3 1.230 2.116 2.246 0.177 -6.007 -0.246
Br4 1.984 2.537 0.610 0.569 0.896 -1.200
O5 -0.592 0.902 1.113 2.078 2.033 2.089
C6 -1.344 -0.124 0.609 -1.488 0.251 0.307
C7 -0.868 -0.475 -0.691 1.015 -2.438 -0.606
C8 -0.192 -1.634 -0.977 -0.940 -1.447 2.522
C9 0.134 -1.772 -2.290 3.704 -2.925 -1.586
C10 0.018 -0.607 -2.903 -0.939 1.317 -4.583
S11 -0.961 0.464 -2.089 -0.228 1.743 0.533
H12 0.454 2.697 2.573 -1.406 1.970 0.783
H13 2.036 1.823 2.932 -0.589 0.595 0.000
H14 -1.437 -0.840 1.398 0.066 -1.263 -0.246
H15 -2.281 0.327 0.477 -1.698 0.531 0.058
H16 -0.002 -2.436 -0.260 -0.215 0.509 0.044
H17 0.761 -2.613 -2.767 -1.331 1.296 1.037
H18 0.162 -0.440 -3.992 0.077 -0.021 1.011

# ClCCc1ccc(Cl)cc1

Energy above the relaxed shape: 6.621 eV

atom x y z Fx Fy Fz
Cl1 -0.282 -0.449 -3.982 0.212 -0.996 -3.613
C2 -0.787 -0.320 -2.384 15.170 -0.119 -3.576
C3 0.690 -0.212 -1.611 0.848 -4.467 -4.822
C4 0.475 -0.160 -0.252 -0.769 7.551 5.329
C5 -0.006 -1.061 0.652 -0.077 -2.924 3.094
C6 -0.339 -0.923 2.105 1.608 4.264 -8.605
C7 -0.339 0.415 2.425 -1.722 -6.213 5.738
Cl8 -0.704 0.500 4.136 -0.232 1.203 0.609
C9 0.200 1.343 1.756 2.377 8.440 -6.225
C10 0.523 1.235 0.304 -0.038 -1.160 1.457
H11 -1.260 -0.985 -2.119 -8.874 -11.449 5.098
H12 -0.936 0.533 -2.353 -4.653 13.662 1.493
H13 1.154 -1.248 -1.687 -0.453 0.747 -0.894
H14 1.452 0.421 -2.235 -1.849 -0.467 1.754
H15 0.044 -2.095 0.382 -0.164 -0.653 -0.563
H16 -0.469 -1.703 2.686 -0.936 -3.396 2.611
H17 0.207 2.410 2.186 0.163 -1.806 -0.610
H18 0.833 2.170 -0.359 -0.611 -2.217 1.729

# C#Cc1ncccc1-c1ccc(C(F)(F)F)cc1

Energy above the relaxed shape: 1.919 eV

atom x y z Fx Fy Fz
C1 1.180 1.718 2.836 5.671 -1.393 5.530
C2 0.353 1.911 2.074 -6.406 0.439 -6.586
C3 -0.663 2.079 1.019 -0.621 3.232 1.390
N4 -1.265 3.336 1.199 -1.341 -1.841 -3.929
C5 -2.176 3.655 0.101 0.974 0.097 3.597
C6 -2.466 2.787 -0.928 -0.758 2.475 -0.708
C7 -1.738 1.637 -1.039 -2.140 -0.321 -1.967
C8 -0.938 1.209 -0.083 3.624 -0.164 3.591
C9 -0.099 -0.001 -0.138 -1.229 -1.097 -0.547
C10 -0.091 -0.949 0.870 -1.327 3.082 2.141
C11 0.575 -2.100 0.813 1.311 -3.583 -1.012
C12 1.165 -2.473 -0.416 1.509 1.432 -1.023
C13 1.921 -3.784 -0.656 -3.662 0.506 4.073
F14 3.011 -3.666 -1.263 2.668 0.150 -1.941
F15 1.106 -4.641 -1.285 0.422 -0.332 -0.182
F16 2.199 -4.322 0.598 -0.144 -0.069 -1.163
C17 1.260 -1.490 -1.477 -1.252 -3.530 3.308
C18 0.509 -0.385 -1.300 0.820 2.770 -2.415
H19 1.903 1.500 3.587 -0.048 0.153 -0.151
H20 -2.715 4.610 0.293 0.553 -0.843 -0.470
H21 -3.177 3.120 -1.733 0.800 -0.532 0.989
H22 -1.979 1.032 -1.874 0.186 -0.736 -0.686
H23 -0.557 -0.615 1.802 0.044 -0.506 -0.174
H24 0.590 -2.820 1.644 -0.047 0.533 -0.451
H25 1.698 -1.820 -2.361 0.758 0.114 -1.459
H26 0.564 0.330 -2.129 -0.365 -0.035 0.245

# O=C[C@H](O)C[SiH3]

Energy above the relaxed shape: 1.009 eV

atom x y z Fx Fy Fz
O1 -2.593 1.286 0.842 1.342 -0.330 -2.364
C2 -1.879 1.001 -0.130 -0.059 -0.711 2.165
C3 -0.817 -0.098 -0.077 -1.870 -1.716 1.894
O4 -0.900 -0.738 1.254 4.348 -2.192 -4.509
C5 0.575 0.410 -0.329 -1.127 -0.322 -3.287
Si6 1.848 -0.873 -0.178 2.639 1.310 3.635
H7 -1.855 1.449 -1.113 -0.728 0.921 -0.373
H8 -1.147 -0.913 -0.824 0.657 1.255 0.793
H9 -1.510 -0.311 1.724 -3.939 2.844 2.823
H10 0.815 1.269 0.195 0.353 1.553 1.600
H11 0.598 0.792 -1.397 -0.030 -0.540 0.768
H12 2.167 -1.066 1.392 -0.471 0.045 -1.800
H13 1.536 -2.081 -0.738 -0.744 -2.066 -1.130
H14 3.164 -0.379 -0.683 -0.370 -0.053 -0.214